Calculated positions (Å) and forces (eV/Å, ±0.009), distorted molecules. Atoms in the order of the SMILES, hydrogens last

CC(=O)OC(=O)CCC(=O)C1CCC1

Energy above the relaxed shape: 5.54 eV

{"atoms": ["C", "C", "O", "O", "C", "O", "C", "C", "C", "O", "C", "C", "C", "C", "H", "H", "H", "H", "H", "H", "H", "H", "H", "H", "H", "H", "H", "H"],
 "positions": [[-1.68, 0.96, 2.9], [-0.82, 0.14, 3.83], [-1.03, 0.08, 5.05], [0.38, -0.24, 3.27], [0.34, -1.05, 2.22], [-0.69, -1.31, 1.65], [1.54, -1.06, 1.42], [1.59, -1.21, 0.04], [0.9, 0.05, -0.57], [0.66, 0.99, 0.24], [0.65, 0.05, -2.07], [-0.58, -0.57, -2.5], [-0.8, 0.61, -3.33], [0.03, 1.5, -2.65], [-1.09, 1.36, 2.23], [-2.22, 1.64, 3.48], [-2.44, 0.28, 2.41], [2.42, -0.34, 1.75], [2.14, -2.12, 1.89], [2.59, -1.42, -0.62], [0.9, -1.89, -0.43], [1.48, -0.22, -2.52], [-0.54, -1.43, -2.86], [-1.42, -0.54, -1.65], [-0.45, 0.38, -4.46], [-1.91, 0.99, -3.55], [-0.34, 2.01, -1.89], [0.75, 2.04, -3.31]],
 "forces": [[-2.88, -4.44, 2.42], [-1.74, 1.63, 3.35], [1.1, -0.54, -3.59], [0.98, -0.92, 2.1], [-1.44, 2.92, -3.36], [-1.24, -1.71, 0.6], [8.1, -3.26, 6.54], [-0.7, 0.72, -7.03], [1.2, 1.99, 1.85], [-0.05, -1.92, -2.57], [-1.48, 4.82, 4.66], [-4.22, 5.96, 5.33], [-6.47, -1.08, -7.92], [6.8, -1.81, -1.46], [2.74, 2.24, -3.67], [-0.67, 1.24, 0.89], [0.89, 0.7, 0.34], [-2.35, -0.87, -0.32], [-1.51, 2.39, -1.09], [-1.93, 0.64, 2.32], [-0.17, -1.19, 0.53], [3.78, -1.39, -2.38], [0.19, -8.01, -3.53], [1.85, -0.36, -1.4], [-0.41, 0.62, 2.45], [2.02, -0.96, 0.53], [-1.76, 2.56, 3.49], [-0.6, 0.02, 0.92]]}

Bond to hydrogen, length, relaxed length, force on H away from its neighbour:
C1–H15 0.98 1.09 5.08
C1–H16 1.04 1.08 1.65
C1–H17 1.13 1.09 -1.17
C7–H18 1.18 1.09 -2.36
C7–H19 1.31 1.09 -3.03
C8–H20 1.22 1.09 -2.96
C8–H21 1.08 1.09 0.63
C11–H22 0.98 1.09 4.67
C12–H23 0.93 1.09 8.75
C12–H24 1.20 1.09 -2.30
C13–H25 1.21 1.09 -2.53
C13–H26 1.19 1.09 -2.28
C14–H27 0.99 1.08 4.67
C14–H28 1.12 1.09 -0.92

CC#C/C=C/C=C\C=C/c1ccccc1

Energy above the relaxed shape: 2.46 eV

{"atoms": ["C", "C", "C", "C", "C", "C", "C", "C", "C", "C", "C", "C", "C", "C", "C", "H", "H", "H", "H", "H", "H", "H", "H", "H", "H", "H", "H", "H", "H"],
 "positions": [[-5.64, 4.27, -0.9], [-4.29, 3.87, -0.53], [-3.17, 3.54, -0.21], [-1.85, 3.16, 0.16], [-1.39, 1.9, 0.1], [-0.04, 1.55, 0.5], [0.5, 0.31, 0.49], [0.11, -0.92, 0.17], [0.34, -2.13, 0.0], [1.76, -2.49, 0.06], [2.77, -1.69, -0.47], [4.1, -2.08, -0.4], [4.45, -3.28, 0.21], [3.45, -4.1, 0.73], [2.12, -3.71, 0.65], [-5.64, 5.22, -1.42], [-6.09, 3.52, -1.56], [-6.27, 4.37, -0.02], [-1.2, 3.96, 0.52], [-2.05, 1.12, -0.26], [0.58, 2.37, 0.83], [1.53, 0.21, 0.81], [-1.28, -0.84, 0.03], [-0.35, -2.96, -0.16], [2.51, -0.77, -0.98], [4.87, -1.45, -0.83], [5.48, -3.58, 0.27], [3.71, -5.04, 1.19], [1.34, -4.36, 1.04]],
 "forces": [[0.0, -0.02, 0.01], [-0.06, 0.03, -0.02], [0.09, -0.03, 0.03], [0.01, 0.1, 0.03], [0.0, -0.13, -0.08], [-0.57, -0.16, -0.19], [4.0, 2.81, 1.29], [-12.11, 3.77, -1.1], [4.12, -6.31, -0.65], [0.67, -1.23, -0.19], [-0.04, -0.11, 0.06], [-0.01, 0.05, 0.03], [0.02, -0.02, 0.0], [-0.02, 0.0, 0.03], [0.15, 0.02, -0.01], [0.01, 0.0, 0.0], [0.01, 0.0, 0.0], [0.0, 0.0, 0.0], [-0.01, 0.0, -0.01], [0.04, -0.03, 0.02], [0.01, -0.13, 0.05], [0.58, 0.98, 0.39], [3.35, -0.09, 0.31], [-0.24, 0.5, 0.07], [0.0, 0.03, -0.06], [0.0, -0.01, 0.01], [-0.01, 0.01, -0.01], [0.02, -0.01, 0.01], [0.0, -0.01, -0.01]]}

Bond to hydrogen, length, relaxed length, force on H away from its neighbour:
C1–H16 1.08 1.08 0.00
C1–H17 1.10 1.10 0.00
C1–H18 1.09 1.09 0.00
C4–H19 1.09 1.09 -0.01
C5–H20 1.08 1.08 -0.01
C6–H21 1.08 1.08 -0.08
C7–H22 1.08 1.08 0.58
C8–H23 1.40 1.08 -3.36
C9–H24 1.09 1.09 -0.24
C11–H25 1.08 1.08 0.05
C12–H26 1.08 1.08 -0.01
C13–H27 1.07 1.07 -0.01
C14–H28 1.08 1.08 0.02
C15–H29 1.09 1.09 0.00

C=C(C)/C=C/C=C\C=C\CCl

Energy above the relaxed shape: 7.98 eV

{"atoms": ["C", "C", "C", "C", "C", "C", "C", "C", "C", "C", "Cl", "H", "H", "H", "H", "H", "H", "H", "H", "H", "H", "H", "H", "H"],
 "positions": [[0.34, -3.34, -2.88], [0.4, -2.44, -1.98], [2.08, -2.08, -1.7], [-0.77, -1.49, -1.55], [-0.46, -0.46, -0.49], [-1.57, -0.02, 0.08], [-1.73, 1.03, 0.74], [-0.63, 1.76, 1.61], [-0.58, 2.82, 2.24], [0.47, 3.45, 2.79], [0.63, 3.14, 4.68], [-0.64, -3.46, -3.12], [1.13, -4.06, -3.47], [2.07, -0.91, -2.04], [2.61, -2.58, -2.48], [2.13, -2.09, -0.65], [-1.71, -2.1, -1.75], [0.5, -0.31, -0.32], [-2.69, -0.23, -0.25], [-2.65, 1.33, 1.05], [0.49, 1.47, 1.12], [-1.71, 3.23, 2.57], [0.68, 4.36, 2.62], [1.49, 3.02, 2.3]],
 "forces": [[1.56, -4.26, -3.38], [4.46, 5.39, 2.35], [-5.28, 4.1, -1.97], [3.78, -1.55, 2.7], [-3.36, -7.75, -7.13], [-5.93, -1.33, -2.48], [3.24, 6.48, 7.51], [2.78, -7.8, -9.2], [-8.47, 4.89, 3.81], [6.55, -5.52, 2.57], [-0.2, 0.43, -1.72], [-2.97, -1.28, -1.73], [-1.89, 2.23, 2.08], [0.41, -2.47, 0.95], [0.62, -0.7, 0.68], [1.34, -0.6, 1.02], [0.56, 1.9, 0.54], [4.35, 1.15, 1.05], [2.85, -1.02, -0.14], [-2.82, 0.92, 0.59], [-2.62, 0.19, 1.77], [2.82, -0.73, -0.76], [0.26, 7.16, -0.49], [-2.03, 0.17, 1.37]]}

Bond to hydrogen, length, relaxed length, force on H away from its neighbour:
C1–H12 1.02 1.08 3.42
C1–H13 1.22 1.09 -3.54
C3–H14 1.22 1.09 -2.64
C3–H15 1.07 1.09 0.14
C3–H16 1.05 1.09 1.09
C4–H17 1.14 1.09 -1.58
C5–H18 0.99 1.08 4.59
C6–H19 1.19 1.09 -2.47
C7–H20 1.02 1.08 3.00
C8–H21 1.26 1.08 -3.07
C9–H22 1.25 1.08 -3.00
C10–H23 0.95 1.09 7.01
C10–H24 1.21 1.09 -2.33

CP(C)CN(C=O)CCC#N

Energy above the relaxed shape: 0.55 eV

{"atoms": ["C", "P", "C", "C", "N", "C", "O", "C", "C", "C", "N", "H", "H", "H", "H", "H", "H", "H", "H", "H", "H", "H", "H", "H"],
 "positions": [[-0.27, -2.05, 1.81], [1.07, -1.23, 0.84], [1.64, -2.63, -0.15], [0.0, -0.44, -0.47], [-0.65, 0.7, -0.02], [-2.01, 0.74, 0.21], [-2.59, 1.7, 0.52], [0.12, 1.92, 0.29], [-0.03, 2.94, -0.86], [0.39, 2.46, -2.14], [0.75, 2.0, -3.12], [-0.87, -1.23, 2.31], [0.15, -2.68, 2.6], [-0.87, -2.66, 1.2], [2.16, -3.41, 0.54], [0.86, -3.19, -0.62], [2.4, -2.37, -0.86], [-0.7, -1.18, -0.82], [0.66, -0.2, -1.38], [-2.47, -0.22, -0.05], [1.16, 1.67, 0.39], [-0.25, 2.36, 1.2], [-1.11, 3.25, -0.95], [0.52, 3.84, -0.66]],
 "forces": [[0.31, 1.74, 1.39], [-0.07, 0.28, 0.17], [1.46, -1.89, 1.63], [2.4, -1.22, -1.35], [-1.04, 2.49, 1.29], [2.82, -3.64, -2.09], [-2.34, 3.66, 1.59], [-0.46, -0.57, -1.62], [-1.71, 0.65, 1.01], [0.01, -0.35, 0.33], [0.42, -0.46, -1.26], [0.54, -1.02, -0.59], [0.13, 0.13, -0.01], [-1.0, -0.72, -0.89], [-0.81, 1.34, -0.88], [-0.69, -0.21, -0.52], [0.22, 0.33, -0.45], [-0.57, -0.32, -0.18], [-0.74, -0.28, 1.12], [-0.13, -0.05, 0.2], [0.3, -0.28, 0.2], [-0.22, 0.24, 0.44], [0.86, -0.32, 0.16], [0.31, 0.47, 0.31]]}

Bond to hydrogen, length, relaxed length, force on H away from its neighbour:
C1–H12 1.13 1.09 -1.29
C1–H13 1.09 1.09 -0.03
C1–H14 1.05 1.09 1.51
C3–H15 1.16 1.09 -1.78
C3–H16 1.07 1.09 0.84
C3–H17 1.07 1.09 0.53
C4–H18 1.08 1.09 0.65
C4–H19 1.15 1.09 -1.37
C6–H20 1.10 1.10 0.05
C8–H21 1.07 1.09 0.37
C8–H22 1.08 1.09 0.55
C9–H23 1.13 1.09 -0.92
C9–H24 1.07 1.09 0.61